Calculated vibrations (isolated molecules, harmonic)

CCc1nc(S(N)(=O)=O)[nH]c1NC(=O)CN(C)C, C9H17N5O3S:

Frequencies (harmonic, cm-1): 17, 24, 27, 50, 66, 82, 97, 105, 134, 158, 161, 208, 251, 256, 269, 276, 294, 302, 338, 347, 370, 386, 402, 438, 464, 483, 509, 540, 586, 595, 607, 666, 667, 689, 701, 731, 750, 790, 852, 891, 894, 973, 992, 1002, 1012, 1066, 1070, 1075, 1095, 1104, 1125, 1154, 1177, 1187, 1208, 1215, 1245, 1283, 1306, 1312, 1334, 1362, 1379, 1412, 1425, 1433, 1448, 1465, 1480, 1487, 1488, 1495, 1503, 1507, 1509, 1511, 1518, 1521, 1534, 1599, 1671, 1742, 2971, 2974, 3000, 3034, 3040, 3082, 3083, 3085, 3087, 3118, 3128, 3129, 3134, 3528, 3550, 3580, 3642
Zero-point energy: 748.0 kJ/mol
Entropy at 298.15 K (vibrations below 60 cm^-1 counted as 60): 599.5 J/(mol K)
Rotational constants (GHz): 0.676, 0.190, 0.160

S[C@H]1C[C@H]1/C=C/c1ccncc1, C10H11NS:

Frequencies (harmonic, cm-1): 15, 52, 80, 93, 194, 232, 240, 288, 299, 344, 383, 437, 514, 560, 596, 677, 679, 748, 810, 830, 838, 864, 879, 888, 902, 940, 976, 993, 1003, 1008, 1044, 1072, 1090, 1097, 1109, 1133, 1179, 1217, 1238, 1252, 1265, 1293, 1325, 1335, 1363, 1419, 1448, 1488, 1532, 1601, 1644, 1702, 2690, 3143, 3145, 3161, 3170, 3172, 3175, 3178, 3190, 3203, 3241
Zero-point energy: 482.6 kJ/mol
Entropy at 298.15 K (vibrations below 60 cm^-1 counted as 60): 444.9 J/(mol K)
Rotational constants (GHz): 2.107, 0.323, 0.296

S[C@H]1C[C@H]1/C=C\c1ccncc1, C10H11NS:

Frequencies (harmonic, cm-1): 18, 44, 94, 118, 197, 212, 222, 289, 359, 372, 389, 468, 502, 595, 664, 682, 689, 744, 768, 797, 838, 852, 877, 890, 908, 945, 984, 992, 1004, 1008, 1038, 1076, 1086, 1091, 1107, 1137, 1156, 1217, 1226, 1244, 1252, 1290, 1324, 1356, 1361, 1440, 1463, 1488, 1531, 1594, 1644, 1690, 2686, 3144, 3156, 3167, 3171, 3172, 3175, 3181, 3192, 3203, 3240
Zero-point energy: 483.4 kJ/mol
Entropy at 298.15 K (vibrations below 60 cm^-1 counted as 60): 438.9 J/(mol K)
Rotational constants (GHz): 1.948, 0.382, 0.364

S[C@H]1C[C@@H]1/C=C\c1ccncc1, C10H11NS:

Frequencies (harmonic, cm-1): 26, 41, 81, 141, 174, 212, 237, 283, 327, 378, 389, 435, 500, 566, 666, 684, 704, 747, 768, 800, 834, 854, 886, 893, 944, 980, 984, 990, 1002, 1005, 1009, 1070, 1090, 1101, 1108, 1116, 1156, 1222, 1228, 1244, 1251, 1285, 1293, 1360, 1367, 1439, 1462, 1485, 1531, 1595, 1644, 1692, 2692, 3141, 3143, 3168, 3171, 3173, 3173, 3182, 3192, 3204, 3240
Zero-point energy: 483.1 kJ/mol
Entropy at 298.15 K (vibrations below 60 cm^-1 counted as 60): 440.6 J/(mol K)
Rotational constants (GHz): 1.555, 0.442, 0.360

NN1CCN(Cc2ccccc2)CC1, C11H17N3:

Frequencies (harmonic, cm-1): 28, 55, 58, 126, 209, 245, 253, 271, 309, 345, 381, 387, 411, 426, 450, 500, 520, 613, 628, 646, 710, 755, 804, 836, 843, 861, 870, 929, 938, 975, 989, 1005, 1014, 1019, 1041, 1050, 1053, 1093, 1100, 1138, 1156, 1168, 1173, 1189, 1196, 1222, 1223, 1238, 1267, 1293, 1304, 1329, 1341, 1357, 1360, 1366, 1385, 1405, 1415, 1438, 1486, 1487, 1491, 1497, 1504, 1510, 1533, 1634, 1654, 1664, 2926, 2930, 2936, 2937, 2950, 3053, 3076, 3078, 3090, 3112, 3170, 3179, 3188, 3196, 3206, 3376, 3550
Zero-point energy: 718.5 kJ/mol
Entropy at 298.15 K (vibrations below 60 cm^-1 counted as 60): 460.0 J/(mol K)
Rotational constants (GHz): 1.836, 0.317, 0.306

C=CCCNC(=O)CC(C)C, C9H17NO:

Frequencies (harmonic, cm-1): 28, 38, 51, 78, 99, 115, 174, 233, 249, 262, 304, 332, 376, 409, 422, 431, 464, 491, 639, 665, 729, 841, 854, 879, 904, 932, 937, 942, 976, 984, 1013, 1022, 1035, 1089, 1137, 1160, 1166, 1202, 1229, 1253, 1273, 1286, 1323, 1332, 1360, 1377, 1390, 1404, 1408, 1422, 1457, 1476, 1483, 1490, 1494, 1501, 1511, 1516, 1555, 1692, 1742, 3021, 3025, 3027, 3039, 3057, 3058, 3084, 3094, 3094, 3102, 3110, 3112, 3134, 3137, 3144, 3234, 3647
Zero-point energy: 656.5 kJ/mol
Entropy at 298.15 K (vibrations below 60 cm^-1 counted as 60): 478.7 J/(mol K)
Rotational constants (GHz): 1.634, 0.624, 0.510